Geometry and vibrations, calculated (isolated molecules, Å, at the energy minimum):

CC(C)(C)c1ccc(C(=O)O)c(/N=C/[C@@H]2Cc3nnsc3C2)c1, C17H19N3O2S:

Harmonic vibrations (cm^-1): 12, 22, 35, 48, 64, 71, 84, 119, 150, 177, 197, 211, 236, 247, 259, 271, 280, 303, 320, 335, 342, 347, 364, 397, 428, 438, 452, 468, 494, 510, 531, 566, 569, 618, 625, 652, 662, 668, 702, 713, 779, 788, 802, 834, 840, 843, 874, 894, 917, 922, 923, 947, 956, 963, 969, 980, 1007, 1036, 1049, 1054, 1061, 1090, 1102, 1145, 1164, 1180, 1208, 1216, 1224, 1243, 1245, 1246, 1273, 1280, 1299, 1306, 1315, 1323, 1336, 1339, 1399, 1402, 1402, 1413, 1431, 1439, 1477, 1488, 1491, 1491, 1494, 1499, 1509, 1514, 1524, 1528, 1536, 1608, 1652, 1708, 1810, 3029, 3031, 3035, 3038, 3057, 3058, 3102, 3104, 3106, 3107, 3108, 3113, 3115, 3118, 3120, 3191, 3205, 3215, 3418
Zero-point energy: 885.5 kJ/mol
Entropy at 298.15 K (vibrations below 60 cm^-1 counted as 60): 629.8 J/(mol K)
Rotational constants (GHz): 0.307, 0.131, 0.101

42
C17H19N3O2S
C -1.87 2.41 -1.10
C -1.86 2.66 0.40
C -3.26 2.37 0.95
C -1.51 4.13 0.65
C -0.85 1.78 1.13
C -0.70 1.88 2.52
C 0.23 1.12 3.20
C 1.06 0.22 2.53
C 2.07 -0.51 3.36
O 2.06 -0.45 4.56
O 3.01 -1.22 2.72
C 0.90 0.08 1.14
N 1.73 -0.84 0.45
C 1.24 -1.52 -0.51
C 2.07 -2.48 -1.29
C 1.95 -2.14 -2.81
C 0.84 -3.05 -3.24
N 0.09 -3.10 -4.36
N -0.75 -4.08 -4.37
S -0.63 -5.01 -2.94
C 0.59 -4.03 -2.32
C 1.49 -3.92 -1.12
C -0.04 0.87 0.46
H -2.61 3.05 -1.57
H -0.90 2.63 -1.55
H -2.13 1.38 -1.34
H -3.32 2.56 2.02
H -3.54 1.33 0.78
H -3.99 3.01 0.45
H -2.22 4.77 0.13
H -1.54 4.38 1.71
H -0.51 4.36 0.28
H -1.32 2.57 3.07
H 0.35 1.21 4.27
H 2.84 -1.17 1.76
H 0.18 -1.44 -0.79
H 3.09 -2.42 -0.94
H 2.87 -2.37 -3.34
H 1.73 -1.08 -2.97
H 0.97 -4.04 -0.17
H 2.28 -4.67 -1.17
H -0.09 0.77 -0.61

CC(C)(C)c1ccc([C@@H](Cc2cccnn2)[Si](C)(C)C)cc1, C19H28N2Si:

Harmonic vibrations (cm^-1): 14, 20, 24, 31, 52, 59, 75, 96, 121, 133, 147, 155, 169, 172, 187, 194, 211, 220, 234, 252, 262, 279, 292, 314, 333, 345, 362, 365, 376, 413, 418, 449, 465, 523, 539, 568, 593, 635, 640, 645, 657, 678, 699, 702, 722, 754, 765, 768, 783, 803, 816, 846, 852, 853, 862, 866, 868, 891, 945, 949, 955, 961, 964, 970, 987, 1007, 1031, 1035, 1038, 1048, 1054, 1068, 1110, 1132, 1136, 1151, 1177, 1184, 1211, 1220, 1230, 1243, 1246, 1278, 1286, 1288, 1295, 1310, 1315, 1331, 1344, 1367, 1399, 1401, 1429, 1430, 1443, 1458, 1459, 1461, 1469, 1470, 1472, 1477, 1487, 1487, 1490, 1494, 1509, 1513, 1525, 1551, 1601, 1610, 1627, 1659, 3010, 3025, 3025, 3027, 3027, 3028, 3033, 3050, 3102, 3102, 3103, 3104, 3107, 3109, 3110, 3110, 3113, 3113, 3114, 3115, 3115, 3162, 3167, 3181, 3189, 3197, 3206, 3212
Zero-point energy: 1120.4 kJ/mol
Entropy at 298.15 K (vibrations below 60 cm^-1 counted as 60): 692.0 J/(mol K)
Rotational constants (GHz): 0.291, 0.192, 0.132

50
C19H28N2Si
C -1.50 -4.31 0.43
C -0.38 -3.79 -0.49
C -0.80 -3.97 -1.95
C 0.87 -4.62 -0.24
C -0.15 -2.31 -0.21
C 1.07 -1.80 0.22
C 1.25 -0.43 0.46
C 0.20 0.47 0.29
C 0.40 1.94 0.59
C -0.02 2.85 -0.58
C 0.85 2.59 -1.78
C 0.47 1.71 -2.81
C 1.36 1.51 -3.83
C 2.57 2.19 -3.76
N 2.89 3.02 -2.77
N 2.03 3.22 -1.78
Si -0.42 2.43 2.23
C 0.16 1.25 3.55
C -2.29 2.36 2.09
C 0.11 4.17 2.65
C -1.03 -0.04 -0.13
C -1.20 -1.39 -0.38
H -1.68 -5.36 0.23
H -2.43 -3.77 0.27
H -1.22 -4.19 1.47
H -0.02 -3.62 -2.62
H -0.98 -5.03 -2.16
H -1.72 -3.43 -2.18
H 1.20 -4.55 0.80
H 0.65 -5.67 -0.45
H 1.69 -4.32 -0.89
H 1.92 -2.45 0.36
H 2.22 -0.07 0.78
H 1.47 2.10 0.75
H -1.07 2.69 -0.84
H 0.10 3.89 -0.30
H -0.49 1.22 -2.77
H 1.15 0.85 -4.65
H 3.33 2.08 -4.53
H -0.14 0.23 3.32
H -0.26 1.51 4.52
H 1.25 1.26 3.64
H -2.64 1.34 1.94
H -2.74 2.74 3.01
H -2.65 2.98 1.27
H -0.25 4.90 1.92
H -0.28 4.47 3.63
H 1.20 4.25 2.69
H -1.87 0.63 -0.28
H -2.17 -1.74 -0.71

CC(C)(C)c1ccc(/C=C\c2ccccc2)o1, C16H18O:

Harmonic vibrations (cm^-1): 19, 26, 51, 74, 109, 120, 165, 198, 228, 250, 280, 287, 299, 321, 337, 345, 411, 419, 447, 472, 521, 528, 571, 620, 638, 666, 707, 710, 739, 758, 779, 804, 839, 855, 860, 861, 939, 948, 960, 968, 975, 982, 983, 989, 1004, 1017, 1037, 1050, 1054, 1055, 1099, 1163, 1172, 1177, 1199, 1221, 1244, 1246, 1261, 1306, 1320, 1328, 1356, 1394, 1397, 1409, 1427, 1433, 1478, 1484, 1494, 1496, 1508, 1509, 1522, 1529, 1569, 1619, 1626, 1651, 1689, 3029, 3030, 3034, 3106, 3108, 3111, 3114, 3119, 3122, 3148, 3173, 3174, 3178, 3190, 3200, 3206, 3254, 3269
Zero-point energy: 778.6 kJ/mol
Entropy at 298.15 K (vibrations below 60 cm^-1 counted as 60): 525.8 J/(mol K)
Rotational constants (GHz): 0.724, 0.355, 0.266

35
C16H18O
C 0.96 -1.62 1.64
C 1.60 -1.64 0.25
C 2.92 -2.39 0.30
C 0.64 -2.33 -0.74
C 1.84 -0.24 -0.21
C 2.94 0.44 -0.65
C 2.50 1.76 -0.96
C 1.16 1.80 -0.70
C 0.23 2.90 -0.78
C -1.09 2.95 -0.53
C -2.01 1.85 -0.18
C -2.93 2.04 0.86
C -3.84 1.05 1.21
C -3.85 -0.15 0.51
C -2.96 -0.35 -0.54
C -2.05 0.65 -0.88
O 0.75 0.58 -0.23
H 1.62 -1.14 2.36
H 0.76 -2.64 1.97
H 0.01 -1.08 1.62
H 2.75 -3.42 0.62
H 3.61 -1.93 1.00
H 3.39 -2.42 -0.69
H 1.08 -2.36 -1.74
H -0.31 -1.80 -0.78
H 0.45 -3.36 -0.41
H 3.94 0.05 -0.74
H 3.09 2.58 -1.33
H 0.71 3.83 -1.06
H -1.55 3.93 -0.57
H -2.93 2.98 1.40
H -4.53 1.21 2.02
H -4.56 -0.93 0.77
H -2.98 -1.27 -1.10
H -1.37 0.49 -1.71

CC(C)(C)c1ccc(F)c(O)c1, C10H13FO:

Harmonic vibrations (cm^-1): 46, 95, 191, 193, 234, 272, 287, 293, 298, 329, 337, 364, 414, 418, 428, 470, 484, 535, 595, 653, 674, 730, 788, 824, 839, 894, 946, 948, 950, 957, 963, 1049, 1055, 1110, 1135, 1204, 1234, 1247, 1257, 1288, 1313, 1328, 1358, 1401, 1402, 1430, 1482, 1488, 1490, 1497, 1510, 1513, 1527, 1557, 1655, 1670, 3029, 3030, 3034, 3105, 3106, 3111, 3112, 3116, 3118, 3197, 3207, 3226, 3820
Zero-point energy: 549.4 kJ/mol
Entropy at 298.15 K (vibrations below 60 cm^-1 counted as 60): 435.2 J/(mol K)
Rotational constants (GHz): 1.884, 0.569, 0.483

25
C10H13FO
C 2.41 0.15 0.36
C 0.97 0.38 0.81
C 0.75 -0.38 2.12
C 0.76 1.88 1.05
C -0.04 -0.11 -0.23
C 0.34 -0.69 -1.44
C -0.61 -1.12 -2.36
C -1.94 -0.97 -2.06
F -2.90 -1.38 -2.93
C -2.36 -0.40 -0.87
O -3.68 -0.26 -0.58
C -1.41 0.03 0.04
H 2.63 0.69 -0.56
H 3.09 0.52 1.13
H 2.62 -0.90 0.20
H 1.46 -0.04 2.87
H -0.25 -0.22 2.51
H 0.89 -1.45 1.98
H 1.48 2.24 1.79
H 0.91 2.44 0.12
H -0.24 2.09 1.42
H 1.39 -0.81 -1.68
H -0.32 -1.57 -3.30
H -4.19 -0.60 -1.32
H -1.76 0.47 0.96